## Acidities (calculated, isolated molecules, 298.15 K, ±0.5 kcal/mol)

### CC(C)(C)CC=CO

ion formed	atom	deprotonation enthalpy (kcal/mol)
CC(C)(C)CC=C[O-]	O	353.4

### CC(C)C=CCC(=O)O

ion formed	atom	deprotonation enthalpy (kcal/mol)
CC(C)C=CCC(=O)[O-]	O	343.7
CC(C)C=C[CH-]C(=O)O	C	353.5

### CC(C)C=CCCN

ion formed	atom	deprotonation enthalpy (kcal/mol)
CC(C)C=CCC[NH-]	N	394.5

### CC(C)CC=CC(=O)O

ion formed	atom	deprotonation enthalpy (kcal/mol)
CC(C)CC=CC(=O)[O-]	O	345.1

### CC(C)CC=CCC#N

ion formed	atom	deprotonation enthalpy (kcal/mol)
CC(C)CC=C[CH-]C#N	C	356.7

### CC(C)CC=CCN

ion formed	atom	deprotonation enthalpy (kcal/mol)
CC(C)CC=CC[NH-]	N	394.2